**Conformers (computed, gas phase, atoms numbered as in the SMILES, hydrogens last, ±0.4 kJ/mol)**

C=C[C@@H](OC/C=C\[C@H]1CO1)C1CC1:

conformer  shape                                                                                       ΔE (kJ/mol)
1          C1-C2-C3-O4 122°; C2-C3-O4-C5 -70°; C3-O4-C5-C6 -175°; O4-C5-C6-C7 -1°; C6-C7-C8-C9 143°    0.0
2          C1-C2-C3-O4 -10°; C2-C3-O4-C5 -83°; C3-O4-C5-C6 178°; O4-C5-C6-C7 -5°; C6-C7-C8-C9 143°     3.2
3          C1-C2-C3-O4 117°; C2-C3-O4-C5 -86°; C3-O4-C5-C6 -85°; O4-C5-C6-C7 126°; C6-C7-C8-C9 -99°    3.3
4          C1-C2-C3-O4 120°; C2-C3-O4-C5 -76°; C3-O4-C5-C6 178°; O4-C5-C6-C7 104°; C6-C7-C8-C9 -81°    5.9
5          C1-C2-C3-O4 124°; C2-C3-O4-C5 -173°; C3-O4-C5-C6 173°; O4-C5-C6-C7 -161°; C6-C7-C8-C9 -85°  6.9

C=C[C@@H](OC/C=C/[C@H]1CO1)[C@H]1CO1:

conformer  shape                                                                                     ΔE (kJ/mol)
1          C1-C2-C3-O4 127°; C2-C3-O4-C5 -174°; C3-O4-C5-C6 173°; O4-C5-C6-C7 -2°; C6-C7-C8-C9 153°  0.0
2          C1-C2-C3-O4 129°; C2-C3-O4-C5 -155°; C3-O4-C5-C6 80°; O4-C5-C6-C7 7°; C6-C7-C8-C9 153°    0.3
3          C1-C2-C3-O4 -2°; C2-C3-O4-C5 -112°; C3-O4-C5-C6 -66°; O4-C5-C6-C7 123°; C6-C7-C8-C9 40°   5.0
4          C1-C2-C3-O4 -1°; C2-C3-O4-C5 -158°; C3-O4-C5-C6 81°; O4-C5-C6-C7 6°; C6-C7-C8-C9 37°      5.4
5          C1-C2-C3-O4 1°; C2-C3-O4-C5 -110°; C3-O4-C5-C6 68°; O4-C5-C6-C7 -116°; C6-C7-C8-C9 -66°   5.5

C=C[C@@H](OC/C=C\[C@@H]1CO1)[C@@H]1CO1:

conformer  shape                                                                                      ΔE (kJ/mol)
1          C1-C2-C3-O4 -135°; C2-C3-O4-C5 -144°; C3-O4-C5-C6 79°; O4-C5-C6-C7 -127°; C6-C7-C8-C9 93°  0.0
2          C1-C2-C3-O4 131°; C2-C3-O4-C5 -173°; C3-O4-C5-C6 63°; O4-C5-C6-C7 35°; C6-C7-C8-C9 -135°   0.0
3          C1-C2-C3-O4 134°; C2-C3-O4-C5 -146°; C3-O4-C5-C6 77°; O4-C5-C6-C7 -129°; C6-C7-C8-C9 94°   1.1
4          C1-C2-C3-O4 135°; C2-C3-O4-C5 -147°; C3-O4-C5-C6 81°; O4-C5-C6-C7 -123°; C6-C7-C8-C9 107°  3.0
5          C1-C2-C3-O4 120°; C2-C3-O4-C5 -70°; C3-O4-C5-C6 177°; O4-C5-C6-C7 126°; C6-C7-C8-C9 -63°   4.2

C=C[C@@H](OC/C=C\[C@@H]1CO1)S(C)(=O)=O:

conformer  shape                                                                                      ΔE (kJ/mol)
1          C1-C2-C3-O4 4°; C2-C3-O4-C5 -148°; C3-O4-C5-C6 180°; O4-C5-C6-C7 6°; C6-C7-C8-C9 -149°     0.0
2          C1-C2-C3-O4 0°; C2-C3-O4-C5 -106°; C3-O4-C5-C6 -69°; O4-C5-C6-C7 147°; C6-C7-C8-C9 90°     2.3
3          C1-C2-C3-O4 -1°; C2-C3-O4-C5 -153°; C3-O4-C5-C6 62°; O4-C5-C6-C7 -101°; C6-C7-C8-C9 -173°  2.4
4          C1-C2-C3-O4 156°; C2-C3-O4-C5 -152°; C3-O4-C5-C6 60°; O4-C5-C6-C7 -143°; C6-C7-C8-C9 54°   2.9
5          C1-C2-C3-O4 3°; C2-C3-O4-C5 -148°; C3-O4-C5-C6 -159°; O4-C5-C6-C7 126°; C6-C7-C8-C9 134°   4.2

C=C[C@@H](OC/C=C/[C@H]1CO1)[S@@](C)=O:

conformer  shape                                                                                       ΔE (kJ/mol)
1          C1-C2-C3-O4 -12°; C2-C3-O4-C5 -152°; C3-O4-C5-C6 67°; O4-C5-C6-C7 -122°; C6-C7-C8-C9 -70°   0.0
2          C1-C2-C3-O4 136°; C2-C3-O4-C5 -151°; C3-O4-C5-C6 178°; O4-C5-C6-C7 122°; C6-C7-C8-C9 152°   1.3
3          C1-C2-C3-O4 -14°; C2-C3-O4-C5 -151°; C3-O4-C5-C6 180°; O4-C5-C6-C7 1°; C6-C7-C8-C9 -71°     2.6
4          C1-C2-C3-O4 5°; C2-C3-O4-C5 -148°; C3-O4-C5-C6 73°; O4-C5-C6-C7 -121°; C6-C7-C8-C9 37°      3.4
5          C1-C2-C3-O4 127°; C2-C3-O4-C5 -170°; C3-O4-C5-C6 -116°; O4-C5-C6-C7 120°; C6-C7-C8-C9 151°  5.5

C=C[C@@H](OC/C=C/[C@H]1CO1)[S@](C)=O:

conformer  shape                                                                                      ΔE (kJ/mol)
1          C1-C2-C3-O4 1°; C2-C3-O4-C5 -150°; C3-O4-C5-C6 178°; O4-C5-C6-C7 2°; C6-C7-C8-C9 -69°      0.0
2          C1-C2-C3-O4 1°; C2-C3-O4-C5 -151°; C3-O4-C5-C6 -176°; O4-C5-C6-C7 123°; C6-C7-C8-C9 -67°   0.3
3          C1-C2-C3-O4 0°; C2-C3-O4-C5 -119°; C3-O4-C5-C6 -62°; O4-C5-C6-C7 124°; C6-C7-C8-C9 41°     0.7
4          C1-C2-C3-O4 160°; C2-C3-O4-C5 -152°; C3-O4-C5-C6 69°; O4-C5-C6-C7 -119°; C6-C7-C8-C9 -70°  0.9
5          C1-C2-C3-O4 150°; C2-C3-O4-C5 -150°; C3-O4-C5-C6 78°; O4-C5-C6-C7 5°; C6-C7-C8-C9 38°      7.2